# Enthalpies of homolysis, computed (gas phase, 298.15 K, machine-learned potential, ±2 kJ/mol)

## Nc1cc2ccc(Br)cc2o1

bond: radicals formed; enthalpy of homolysis (kJ/mol)
N-H: [NH]c1cc2ccc(Br)cc2o1 + [H]; 335
C-Br: Nc1cc2cc[c]cc2o1 + [Br]; 345
C-N: [NH2] + Brc1ccc2c[c]oc2c1; 474
C-H: Nc1cc2[c]cc(Br)cc2o1 + [H]; 475
C-H: Nc1cc2c[c]c(Br)cc2o1 + [H]; 478
C-H: Nc1cc2ccc(Br)[c]c2o1 + [H]; 486
C-H: Nc1[c]c2ccc(Br)cc2o1 + [H]; 507

## Nc1cc2ccc(C(=O)O)cc2o1

N-H: [NH]c1cc2ccc(C(=O)O)cc2o1 + [H]; 340
C-C: Nc1cc2cc[c]cc2o1 + O=[C]O; 455
O-H: Nc1cc2ccc(C([O])=O)cc2o1 + [H]; 456
C-O: Nc1cc2ccc([C]=O)cc2o1 + [OH]; 457
C-H: Nc1cc2[c]cc(C(=O)O)cc2o1 + [H]; 476
C-N: [NH2] + O=C(O)c1ccc2c[c]oc2c1; 477
C-H: Nc1cc2c[c]c(C(=O)O)cc2o1 + [H]; 477
C-H: Nc1cc2ccc(C(=O)O)[c]c2o1 + [H]; 486
C-H: Nc1[c]c2ccc(C(=O)O)cc2o1 + [H]; 507